**Geometry and vibrations, computed (isolated molecules, Å, at the energy minimum)**

CO[C@@H](C)N1CS[C@H](Oc2cc(N)c3nsnc3n2)C[C@@]1(C)Cl, C13H18ClN5O2S2:

41
CO[C@@H](C)N1CS[C@H](Oc2cc(N)c3nsnc3n2)C[C@@]1(C)Cl
C -0.6069 -1.8981 0.0290
H 0.7555 -5.4928 1.5323
H 1.9468 -3.6641 -1.2242
H -0.9316 -3.5416 -2.2353
N -2.2548 6.2296 -0.1494
O 0.3985 -4.5157 -0.1961
H 2.2145 -4.8493 0.7477
Cl 2.1561 -1.2493 1.5980
C 1.3265 0.1813 -0.5753
C 1.7152 -1.2697 -0.2763
C -2.1779 3.2866 2.1001
H -0.7103 4.2535 -1.2665
H -1.7036 6.6126 -0.8941
H 2.1183 0.8294 -0.2001
H 2.8864 -1.6549 -2.0332
H -2.6475 6.8827 0.5053
H 0.2787 -4.7238 -2.7413
H 1.1149 -3.7506 1.6027
C -1.1611 4.0657 -0.3035
C 3.0346 -1.5806 -0.9549
H 3.7279 -0.7698 -0.7485
C 0.1348 -3.7095 -2.3761
C 1.1659 -4.6485 0.9869
H 0.0136 0.6164 1.0970
C -0.9557 2.7892 0.3024
C 0.0124 0.6441 0.0092
H 0.5001 -2.9988 -3.1143
N -3.2248 5.3404 2.4013
H -0.5291 -1.8128 1.1161
N 0.6847 -2.1735 -0.5503
C 0.8773 -3.5230 -1.0683
C -1.9318 4.9997 0.3357
O -0.1752 1.9764 -0.4453
N -2.7391 3.0611 3.2930
H 3.4773 -2.4996 -0.5823
C -2.4652 4.5938 1.6014
S -1.3623 -0.3786 -0.5975
H -1.2831 -2.7162 -0.1970
H 1.2735 0.2815 -1.6621
N -1.4188 2.3708 1.4448
S -3.5345 4.4059 3.6889

Harmonic vibrations (cm^-1): 20, 22, 29, 46, 66, 96, 102, 116, 138, 174, 180, 188, 202, 207, 219, 245, 246, 263, 274, 298, 313, 317, 336, 355, 361, 377, 402, 422, 435, 456, 469, 478, 511, 529, 541, 559, 562, 592, 621, 642, 649, 704, 711, 739, 765, 798, 806, 838, 839, 879, 886, 897, 900, 948, 983, 1009, 1020, 1050, 1070, 1080, 1094, 1102, 1127, 1139, 1154, 1176, 1186, 1191, 1214, 1221, 1228, 1251, 1285, 1305, 1338, 1341, 1347, 1366, 1377, 1381, 1395, 1412, 1420, 1430, 1436, 1454, 1468, 1480, 1482, 1491, 1496, 1502, 1504, 1514, 1516, 1547, 1590, 1645, 1673, 3009, 3031, 3042, 3047, 3054, 3082, 3093, 3101, 3113, 3134, 3137, 3143, 3149, 3152, 3156, 3209, 3596, 3721
Zero-point energy: 200.5 kcal/mol
Entropy at 298.15 K (vibrations below 60 cm^-1 counted as 60): 654.2 J/(mol K)
Rotational constants (GHz): 0.472, 0.091, 0.087

CO[C@@H](C)OC(=O)c1cncc(P(C)C)n1, C10H15N2O3P:

31
CO[C@@H](C)OC(=O)c1cncc(P(C)C)n1
C 0.3310 0.9920 -1.3186
C 1.6355 0.4673 -0.8012
O 2.3449 -1.4133 2.0156
H 3.4912 -1.7393 -1.0471
H -3.8946 0.3768 1.8687
P -3.5479 0.5657 -0.5152
C 3.2311 -2.0892 -0.0515
H -2.8298 2.3958 -2.7113
H 4.1184 -2.4932 0.4295
H 3.3920 -0.1118 0.8291
H 1.2900 2.2125 -2.8094
H 1.0541 0.1120 2.5733
C -3.1221 0.8334 1.2507
O 2.6998 0.8471 -1.2303
H 2.7659 0.3618 2.9994
C -3.2894 -1.2502 -0.5969
C 2.6942 -0.9505 0.7675
H -2.1546 0.3924 1.4886
N -0.7721 2.4070 -2.8834
H 2.4752 -2.8685 -0.1186
C -1.9069 1.9936 -2.3138
H -2.3139 -1.5237 -0.1959
H 1.7971 -0.8463 3.8735
O 1.4763 -0.4389 0.1567
C 1.9671 -0.3786 2.9094
N -0.8023 0.5848 -0.7543
C -1.9386 1.0874 -1.2515
C 0.3500 1.9006 -2.3777
H -3.1006 1.9006 1.4663
H -3.3668 -1.5866 -1.6297
H -4.0743 -1.7406 -0.0217

Harmonic vibrations (cm^-1): 15, 28, 45, 62, 73, 98, 124, 148, 173, 201, 204, 211, 224, 228, 252, 255, 294, 330, 340, 380, 406, 442, 486, 511, 542, 579, 647, 693, 727, 754, 780, 797, 835, 865, 886, 905, 910, 936, 939, 977, 993, 1032, 1064, 1113, 1144, 1153, 1179, 1187, 1191, 1208, 1217, 1263, 1310, 1325, 1345, 1392, 1395, 1435, 1438, 1445, 1462, 1472, 1475, 1481, 1486, 1497, 1500, 1501, 1522, 1568, 1606, 1766, 3020, 3032, 3034, 3051, 3062, 3097, 3126, 3127, 3130, 3131, 3151, 3157, 3157, 3183, 3210
Zero-point energy: 154.6 kcal/mol
Entropy at 298.15 K (vibrations below 60 cm^-1 counted as 60): 566.3 J/(mol K)
Rotational constants (GHz): 0.665, 0.293, 0.230